Computed enthalpies of isomers (isolated molecules, 298.15 K)

C3H4Br2O (±1.2 kJ/mol):

isomer: relative enthalpy (kJ/mol)
- O=C(CBr)CBr: 0
- O=CCC(Br)Br: 21
- O/C(=C\Br)CBr: 27

C12H11F3O (±1.1 kJ/mol):

- FC(F)(F)O/C(=C/c1ccccc1)C1CC1: 0
- FC(F)(F)O/C(=C\c1ccccc1)C1CC1: 1

C5H4F3NO (±1.9 kJ/mol):

- Cc1nc(C(F)(F)F)co1: 0
- FC(F)(F)Oc1ccc[nH]1: 17
- Cc1coc(C(F)(F)F)n1: 26
- FC(F)(F)Nc1ccco1: 38
- N#CC/C(O)=C/C(F)(F)F: 39
- Nc1cocc1C(F)(F)F: 47
- C/C(C#N)=C\OC(F)(F)F: 52
- FC(F)(F)Cc1ccon1: 100
- Cc1cc(C(F)(F)F)no1: 112
- N#CC[C@H]1O[C@@H]1C(F)(F)F: 118
- C=C[C@H](OC#N)C(F)(F)F: 154
- C#C[C@H]1C[N@]1OC(F)(F)F: 399

C12H11N (±1 kJ/mol):

- C=CC/C=C/c1cccc(C#N)c1: 0
- C=CC/C=C\c1cccc(C#N)c1: 4

C17H28N2OS (±1.3 kJ/mol):

- CN([C@H]1CCCc2ncsc2CC1)[C@H]1CCC[C@H]1CCO: 0
- CN([C@H]1CCCc2ncsc2CC1)[C@@H]1CCC[C@H]1CCO: 15
- CN([C@H]1CCCc2ncsc2CC1)[C@@H]1CCC[C@@H]1CCO: 17
- CN([C@H]1CCCc2ncsc2CC1)[C@H]1CCC[C@@H]1CCO: 36

C9H12BrN3O2 (±1 kJ/mol):

- CNc1c(/C=N/O)oc2c1[C@H](Br)CCN2: 0
- CNc1c(/C=N\O)oc2c1[C@H](Br)CCN2: 6

C5H4N2O4 (±0.9 kJ/mol):

- N#C[C@H]1C[C@H]([N+](=O)[O-])C(=O)O1: 0
- N#C[C@H]1C[C@@H]([N+](=O)[O-])C(=O)O1: 6

C11H12O2S (±3 kJ/mol):

- O=C(O)CC1=CCC[C@H]1c1cccs1: 0
- Cc1ccc(C2=CCCS2(=O)=O)cc1: 66
- O=S1(=O)CCC=C1Cc1ccccc1: 76
- O=C(O)C/C(=C\c1cccs1)C1CC1: 97
- O=C(O)C/C=C(\c1cccs1)C1CC1: 101
- COC(=O)[C@H]1C[C@H]1/C=C/c1cccs1: 125
- CC(=O)O/C(=C\c1cccs1)C1CC1: 128
- CC(=O)O/C=C\[C@H]1C[C@@H]1c1cccs1: 133